**Calculated electron affinities of radicals (isolated molecules, 298.15 K, from a machine-learned potential, ±2 kJ/mol)**

| radical | anion | electron affinity (kJ/mol) |
| --- | --- | --- |
| CCC=NC(=O)[CH]C#N | CCC=NC(=O)[CH-]C#N | 284.9 |
| CCC=NC(=O)[CH]O | CCC=NC(=O)[CH-]O | 162.3 |
| CCC=NC(=O)C[O] | CCC=NC(=O)C[O-] | 247.0 |
| CCC=NC(=O)[CH]SC | CCC=NC(=O)[CH-]SC | 191.8 |
| [CH2]C(=O)N=CC(=O)OC | [CH2-]C(=O)N=CC(=O)OC | 238.9 |